# Calculated bond dissociation enthalpy by substituent (gas phase, 298.15 K, from a machine-learned potential, ±2 kJ/mol)

substituent	molecule	product	bond dissociation enthalpy (kJ/mol)
vinyl	C=CCNC(=O)c1cccc(C(=O)OC)c1	[CH2]C=C + COC(=O)c1cccc(C([NH])=O)c1	335
ethynyl	C#CCNC(=O)c1cccc(C(=O)OC)c1	C#C[CH2] + COC(=O)c1cccc(C([NH])=O)c1	342
cyano	COC(=O)c1cccc(C(=O)NCC#N)c1	COC(=O)c1cccc(C([NH])=O)c1 + [CH2]C#N	352
methylthio	COC(=O)c1cccc(C(=O)NCSC)c1	COC(=O)c1cccc(C([NH])=O)c1 + [CH2]SC	370
formyl	COC(=O)c1cccc(C(=O)NCC=O)c1	COC(=O)c1cccc(C([NH])=O)c1 + [CH2]C=O	371
dimethylamino	COC(=O)c1cccc(C(=O)NCN(C)C)c1	COC(=O)c1cccc(C([NH])=O)c1 + [CH2]N(C)C	374
mercapto	COC(=O)c1cccc(C(=O)NCS)c1	COC(=O)c1cccc(C([NH])=O)c1 + [CH2]S	375
carboxy	COC(=O)c1cccc(C(=O)NCC(=O)O)c1	COC(=O)c1cccc(C([NH])=O)c1 + [CH2]C(=O)O	380
acetyl	COC(=O)c1cccc(C(=O)NCC(C)=O)c1	COC(=O)c1cccc(C([NH])=O)c1 + [CH2]C(C)=O	380
methoxycarbonyl	COC(=O)CNC(=O)c1cccc(C(=O)OC)c1	[CH2]C(=O)OC + COC(=O)c1cccc(C([NH])=O)c1	383
amino	COC(=O)c1cccc(C(=O)NCN)c1	COC(=O)c1cccc(C([NH])=O)c1 + [CH2]N	383
cyclopropyl	COC(=O)c1cccc(C(=O)NCC2CC2)c1	COC(=O)c1cccc(C([NH])=O)c1 + [CH2]C1CC1	388
acetamido	COC(=O)c1cccc(C(=O)NCNC(C)=O)c1	COC(=O)c1cccc(C([NH])=O)c1 + [CH2]NC(C)=O	390
carbamoyl	COC(=O)c1cccc(C(=O)NCC(N)=O)c1	COC(=O)c1cccc(C([NH])=O)c1 + [CH2]C(N)=O	390
chloro	COC(=O)c1cccc(C(=O)NCCl)c1	COC(=O)c1cccc(C([NH])=O)c1 + [CH2]Cl	391
H	CNC(=O)c1cccc(C(=O)OC)c1	[CH3] + COC(=O)c1cccc(C([NH])=O)c1	393
bromo	COC(=O)c1cccc(C(=O)NCBr)c1	COC(=O)c1cccc(C([NH])=O)c1 + [CH2]Br	396
methyl	CCNC(=O)c1cccc(C(=O)OC)c1	[CH2]C + COC(=O)c1cccc(C([NH])=O)c1	397
methoxy	COCNC(=O)c1cccc(C(=O)OC)c1	[CH2]OC + COC(=O)c1cccc(C([NH])=O)c1	398
ethyl	CCCNC(=O)c1cccc(C(=O)OC)c1	[CH2]CC + COC(=O)c1cccc(C([NH])=O)c1	399
trifluoromethyl	COC(=O)c1cccc(C(=O)NCC(F)(F)F)c1	COC(=O)c1cccc(C([NH])=O)c1 + [CH2]C(F)(F)F	401
nitro	COC(=O)c1cccc(C(=O)NC[N+](=O)[O-])c1	COC(=O)c1cccc(C([NH])=O)c1 + [CH2][N+](=O)[O-]	402
isopropyl	COC(=O)c1cccc(C(=O)NCC(C)C)c1	COC(=O)c1cccc(C([NH])=O)c1 + [CH2]C(C)C	402
tert-butyl	COC(=O)c1cccc(C(=O)NCC(C)(C)C)c1	COC(=O)c1cccc(C([NH])=O)c1 + [CH2]C(C)(C)C	405
aminomethyl	COC(=O)c1cccc(C(=O)NCCN)c1	COC(=O)c1cccc(C([NH])=O)c1 + [CH2]CN	407
hydroxymethyl	COC(=O)c1cccc(C(=O)NCCO)c1	COC(=O)c1cccc(C([NH])=O)c1 + [CH2]CO	407
hydroxy	COC(=O)c1cccc(C(=O)NCO)c1	COC(=O)c1cccc(C([NH])=O)c1 + [CH2]O	407
acetoxy	COC(=O)c1cccc(C(=O)NCOC(C)=O)c1	COC(=O)c1cccc(C([NH])=O)c1 + [CH2]OC(C)=O	411
methylsulfonyl	COC(=O)c1cccc(C(=O)NCS(C)(=O)=O)c1	COC(=O)c1cccc(C([NH])=O)c1 + [CH2]S(C)(=O)=O	411
fluoro	COC(=O)c1cccc(C(=O)NCF)c1	COC(=O)c1cccc(C([NH])=O)c1 + [CH2]F	417

substituent	molecule	product	bond dissociation enthalpy (kJ/mol)
carbamoyl	N#Cc1cc2ccc(C(N)=O)cc2o1	N#Cc1cc2ccc(C(N)=O)[c]c2o1 + [H]	476
tert-butyl	CC(C)(C)c1ccc2cc(C#N)oc2c1	CC(C)(C)c1[c]c2oc(C#N)cc2cc1 + [H]	478
dimethylamino	CN(C)c1ccc2cc(C#N)oc2c1	CN(C)c1[c]c2oc(C#N)cc2cc1 + [H]	479
acetyl	CC(=O)c1ccc2cc(C#N)oc2c1	CC(=O)c1[c]c2oc(C#N)cc2cc1 + [H]	480
isopropyl	CC(C)c1ccc2cc(C#N)oc2c1	CC(C)c1[c]c2oc(C#N)cc2cc1 + [H]	481
cyclopropyl	N#Cc1cc2ccc(C3CC3)cc2o1	N#Cc1cc2ccc(C3CC3)[c]c2o1 + [H]	482
methylthio	CSc1ccc2cc(C#N)oc2c1	CSc1[c]c2oc(C#N)cc2cc1 + [H]	482
vinyl	C=Cc1ccc2cc(C#N)oc2c1	C=Cc1[c]c2oc(C#N)cc2cc1 + [H]	483
ethyl	CCc1ccc2cc(C#N)oc2c1	CCc1[c]c2oc(C#N)cc2cc1 + [H]	483
methyl	Cc1ccc2cc(C#N)oc2c1	Cc1[c]c2oc(C#N)cc2cc1 + [H]	483
aminomethyl	N#Cc1cc2ccc(CN)cc2o1	N#Cc1cc2ccc(CN)[c]c2o1 + [H]	483
benzyl	N#Cc1cc2ccc(Cc3ccccc3)cc2o1	N#Cc1cc2ccc(Cc3ccccc3)[c]c2o1 + [H]	483
phenyl	N#Cc1cc2ccc(-c3ccccc3)cc2o1	N#Cc1cc2ccc(-c3ccccc3)[c]c2o1 + [H]	484
H	N#Cc1cc2ccccc2o1	N#Cc1cc2ccc[c]c2o1 + [H]	484
hydroxymethyl	N#Cc1cc2ccc(CO)cc2o1	N#Cc1cc2ccc(CO)[c]c2o1 + [H]	484
mercapto	N#Cc1cc2ccc(S)cc2o1	N#Cc1cc2ccc(S)[c]c2o1 + [H]	484
acetamido	CC(=O)Nc1ccc2cc(C#N)oc2c1	CC(=O)Nc1[c]c2oc(C#N)cc2cc1 + [H]	485
methoxy	COc1ccc2cc(C#N)oc2c1	COc1[c]c2oc(C#N)cc2cc1 + [H]	485
formyl	N#Cc1cc2ccc(C=O)cc2o1	N#Cc1cc2ccc(C=O)[c]c2o1 + [H]	486
amino	N#Cc1cc2ccc(N)cc2o1	N#Cc1cc2ccc(N)[c]c2o1 + [H]	487
hydroxy	N#Cc1cc2ccc(O)cc2o1	N#Cc1cc2ccc(O)[c]c2o1 + [H]	487
methoxycarbonyl	COC(=O)c1ccc2cc(C#N)oc2c1	COC(=O)c1[c]c2oc(C#N)cc2cc1 + [H]	488
carboxy	N#Cc1cc2ccc(C(=O)O)cc2o1	N#Cc1cc2ccc(C(=O)O)[c]c2o1 + [H]	489
bromo	N#Cc1cc2ccc(Br)cc2o1	N#Cc1cc2ccc(Br)[c]c2o1 + [H]	489
ethynyl	C#Cc1ccc2cc(C#N)oc2c1	C#Cc1[c]c2oc(C#N)cc2cc1 + [H]	489
trifluoromethyl	N#Cc1cc2ccc(C(F)(F)F)cc2o1	N#Cc1cc2ccc(C(F)(F)F)[c]c2o1 + [H]	491
methylsulfonyl	CS(=O)(=O)c1ccc2cc(C#N)oc2c1	CS(=O)(=O)c1[c]c2oc(C#N)cc2cc1 + [H]	491
chloro	N#Cc1cc2ccc(Cl)cc2o1	N#Cc1cc2ccc(Cl)[c]c2o1 + [H]	491
cyano	N#Cc1ccc2cc(C#N)oc2c1	N#Cc1[c]c2oc(C#N)cc2cc1 + [H]	492
acetoxy	CC(=O)Oc1ccc2cc(C#N)oc2c1	CC(=O)Oc1[c]c2oc(C#N)cc2cc1 + [H]	493
fluoro	N#Cc1cc2ccc(F)cc2o1	N#Cc1cc2ccc(F)[c]c2o1 + [H]	495
nitro	N#Cc1cc2ccc([N+](=O)[O-])cc2o1	N#Cc1cc2ccc([N+](=O)[O-])[c]c2o1 + [H]	496

substituent	molecule	product	bond dissociation enthalpy (kJ/mol)
4-(trifluoromethyl)phenyl	FCC#Cc1ccc(C(F)(F)F)cc1	F[CH]C#Cc1ccc(C(F)(F)F)cc1 + [H]	361
formyl	O=CC#CCF	O=CC#C[CH]F + [H]	363
cyano	N#CC#CCF	N#CC#C[CH]F + [H]	366
silyl	FCC#C[SiH3]	F[CH]C#C[SiH3] + [H]	368
fluoromethyl	FCC#CCF	F[CH]C#CCF + [H]	369
methylsulfinyl	CS(=O)C#CCF	CS(=O)C#C[CH]F + [H]	369
chloromethyl	FCC#CCCl	F[CH]C#CCCl + [H]	369
benzyl	FCC#CCc1ccccc1	F[CH]C#CCc1ccccc1 + [H]	370
allyl	C=CCC#CCF	C=CCC#C[CH]F + [H]	371
methoxymethyl	COCC#CCF	COCC#C[CH]F + [H]	372
propargyl	C#CCC#CCF	C#CCC#C[CH]F + [H]	373
H	C#CCF	C#C[CH]F + [H]	373
cyanomethyl	N#CCC#CCF	N#CCC#C[CH]F + [H]	374